# Computed isomers (isolated molecules, 298.15 K)

## C11H14N2O2 (±0.7 kcal/mol)

{"isomer": "CCCNC(=O)c1cccc(C(N)=O)c1", "relative_enthalpy_kcal_per_mol": 0.6}
{"isomer": "CC(=O)NCNC(=O)c1cccc(C)c1", "relative_enthalpy_kcal_per_mol": 0.0}
{"isomer": "CN(C)c1cccc(C(=O)CC(N)=O)c1", "relative_enthalpy_kcal_per_mol": 22.0}

## C10H17N (±0.2 kcal/mol)

{"isomer": "C1CC[C@]23CCC[C@H]2N[C@@H]3C1", "relative_enthalpy_kcal_per_mol": 0.0}
{"isomer": "C1CC[C@]23CCC[C@@H]2N[C@H]3C1", "relative_enthalpy_kcal_per_mol": 64.9}
{"isomer": "C1CC[C@]23CCC[C@H]2N[C@H]3C1", "relative_enthalpy_kcal_per_mol": 8.2}
{"isomer": "C1CC[C@]23CCC[C@@H]2N[C@@H]3C1", "relative_enthalpy_kcal_per_mol": 24.3}

## C13H13NO2 (±0.3 kcal/mol)

{"isomer": "N#Cc1ccc([C@H]2CC[C@H](C(=O)O)C2)cc1", "relative_enthalpy_kcal_per_mol": 1.0}
{"isomer": "N#Cc1ccc([C@H]2CC[C@@H](C(=O)O)C2)cc1", "relative_enthalpy_kcal_per_mol": 0.0}